Acidities of N#CC(CCO)C(C=O)(c1csnn1)c1ncon1, computed (isolated molecules, 298.15 K, ±0.03 eV)

ion formed	atom	deprotonation enthalpy (eV)
N#C[C-](CCO)C(C=O)(c1csnn1)c1ncon1	C	15.032